# Computed enthalpies of isomers (isolated molecules, 298.15 K)

## C10H15N3 (±1 kJ/mol)

isomer: relative enthalpy (kJ/mol)
CN(C)C/N=C\c1ccc(N)cc1: 22
CN(C)C/N=C/c1ccc(N)cc1: 0

## C7H12OS (±0.8 kJ/mol)

C=C[C@H]1CC[C@H]1[S@](C)=O: 12
C=C[C@H]1CC[C@H]1[S@@](C)=O: 8
C=C[C@H]1CC[C@@H]1[S@](C)=O: 1
C=C[C@H]1CC[C@@H]1[S@@](C)=O: 0

## C7H14N2O2 (±0.9 kJ/mol)

CC(=O)O[C@H]1CCC[C@@H](N)N1: 7
CC(=O)O[C@H]1CCC[C@H](N)N1: 0

## C4H8FNO (±1.4 kJ/mol)

OCC[C@H]1C[N@]1F: 257
CCC/C(F)=N/O: 102
COC(=N)CCF: 3
N[C@H](C=O)CCF: 0

## C10H11ClOS (±1 kJ/mol)

CS/C=C\OCc1ccc(Cl)cc1: 2
CS/C=C/OCc1ccc(Cl)cc1: 0

## C10H10N2O2 (±3 kJ/mol)

CN(C)c1ccc(C#CC(=O)O)cn1: 118
CCOc1ccc2c(O)nncc2c1: 44
N#CCOC(=O)c1cccc(CN)c1: 0

## C5H9NO6S (±2 kJ/mol)

COC(=O)N[C@H](C(=O)O)S(C)(=O)=O: 15
CS(=O)(=O)CNC(=O)OCC(=O)O: 0

## C7H8O2S (±1.9 kJ/mol)

C#CC/C=C/C(=O)OCS: 262
CC#CCC(=O)C(=O)CS: 255
CC(=O)Cc1ccc(S)o1: 122
CC(=O)Oc1ccc(C)s1: 67
CCc1cscc1C(=O)O: 0